A distorted molecule: calculated positions (Å) and forces (kJ/mol/Å, ±0.9); atoms in the order of the SMILES, hydrogens last

CSCC(=O)N(C)C[C@H]1CO1

Energy above the relaxed shape: 181.5 kJ/mol

atom x y z Fx Fy Fz
C1 1.939 -2.382 0.063 297.4 159.1 -10.1
S2 0.967 -1.897 1.415 -139.4 -31.6 136.1
C3 1.357 -0.166 1.612 457.8 -42.2 131.4
C4 1.008 0.596 0.418 -488.1 -36.2 461.6
O5 1.707 0.737 -0.478 436.4 84.2 -538.0
N6 -0.279 1.056 0.440 -151.9 135.6 -113.1
C7 -1.289 0.899 1.474 -90.0 -299.8 50.3
C8 -0.726 1.767 -0.737 -119.2 71.9 -171.1
C9 -1.488 0.864 -1.820 232.8 380.4 387.3
C10 -1.333 -0.492 -1.784 240.5 -576.6 -69.6
O11 -2.424 0.090 -1.161 -253.6 -60.4 8.3
H12 1.819 -1.688 -0.772 -18.4 -52.7 -20.6
H13 3.037 -2.306 0.352 -108.7 0.2 -29.8
H14 1.800 -3.407 -0.136 -64.5 -100.7 -49.0
H15 2.592 -0.048 1.724 -301.4 -32.9 -17.3
H16 0.929 0.177 2.546 -18.6 -5.2 -0.6
H17 -1.284 -0.228 1.783 -40.5 171.3 -62.3
H18 -1.059 1.383 2.406 13.7 78.5 19.7
H19 -2.355 1.142 1.125 190.6 -25.7 31.0
H20 0.123 2.207 -1.272 -8.4 7.0 40.7
H21 -1.472 2.594 -0.456 116.0 -112.1 -23.7
H22 -1.735 1.353 -2.678 -93.3 129.7 -216.2
H23 -0.607 -0.956 -1.022 -96.6 56.0 -141.2
H24 -1.494 -1.111 -2.766 7.3 102.4 196.4

Bond to hydrogen, length, relaxed length, force on H away from its neighbour:
C1–H12 1.092 1.087 -15.7
C1–H13 1.138 1.088 -112.4
C1–H14 1.053 1.087 115.8
C3–H15 1.246 1.087 -303.5
C3–H16 1.083 1.087 5.2
C7–H17 1.169 1.090 -181.8
C7–H18 1.075 1.091 55.4
C7–H19 1.148 1.085 -191.9
C8–H20 1.096 1.088 -23.6
C8–H21 1.149 1.091 -161.8
C9–H22 1.018 1.086 267.2
C10–H23 1.150 1.083 -177.1
C10–H24 1.172 1.083 -219.7